Electron affinities of radicals (computed, isolated molecules, 298.15 K, ±0.03 eV)

radical	anion	electron affinity (eV)
COc1ccc(CC([O])(C#N)CN)cc1	COc1ccc(CC([O-])(C#N)CN)cc1	3.181